Isomers of C5H11NO4, calculated (isolated molecules, 298.15 K, from a machine-learned potential, ±0.2 kcal/mol)

| isomer | ΔH relative to the lowest isomer listed (kcal/mol) |
| --- | --- |
| COC[C@@H](O)[C@H](O)C(N)=O | 0.3 |
| COC[C@@H](O)[C@@H](O)C(N)=O | 0.0 |